**Enthalpies of homolysis, calculated (isolated molecules, 298.15 K, ±0.02 eV)**

CCc1cccnc1-c1ccc(N)cc1:

bond	radicals formed	enthalpy of homolysis (eV)
C-C	methyl radical, [CH3] + [CH2]c1cccnc1-c1ccc(N)cc1	3.328
C-H	C[CH]c1cccnc1-c1ccc(N)cc1 + hydrogen atom, [H]	3.770
N-H	CCc1cccnc1-c1ccc([NH])cc1 + hydrogen atom, [H]	3.909
C-C	ethyl radical, [CH2]C + Nc1ccc(-c2[c]cccn2)cc1	4.260
C-H	[CH2]Cc1cccnc1-c1ccc(N)cc1 + hydrogen atom, [H]	4.376
C-N	CCc1cccnc1-c1cc[c]cc1 + amino radical, [NH2]	4.530
C-H	CCc1cc[c]nc1-c1ccc(N)cc1 + hydrogen atom, [H]	4.624
C-H	CCc1cccnc1-c1[c]cc(N)cc1 + hydrogen atom, [H]	4.782
C-H	CCc1[c]ccnc1-c1ccc(N)cc1 + hydrogen atom, [H]	4.831
C-C	CCc1[c]nccc1 + Nc1cc[c]cc1	4.870
C-H	CCc1cccnc1-c1c[c]c(N)cc1 + hydrogen atom, [H]	4.902
C-H	CCc1c[c]cnc1-c1ccc(N)cc1 + hydrogen atom, [H]	4.905

CCc1cccnc1C(C)C:

bond	radicals formed	enthalpy of homolysis (eV)
C-C	C[CH]c1ncccc1CC + methyl radical, [CH3]	3.331
C-C	methyl radical, [CH3] + [CH2]c1cccnc1C(C)C	3.376
C-H	C[CH]c1cccnc1C(C)C + hydrogen atom, [H]	3.812
C-H	CCc1cccnc1[C](C)C + hydrogen atom, [H]	3.966
C-C	CCc1[c]nccc1 + isopropyl radical, C[CH]C	4.171
C-C	ethyl radical, [CH2]C + CC(C)c1[c]cccn1	4.388
C-H	[CH2]Cc1cccnc1C(C)C + hydrogen atom, [H]	4.395
C-H	[CH2]C(C)c1ncccc1CC + hydrogen atom, [H]	4.445
C-H	CCc1cc[c]nc1C(C)C + hydrogen atom, [H]	4.627
C-H	CCc1[c]ccnc1C(C)C + hydrogen atom, [H]	4.829
C-H	CCc1c[c]cnc1C(C)C + hydrogen atom, [H]	4.905

CCc1cccnc1C(F)(F)F:

bond	radicals formed	enthalpy of homolysis (eV)
C-C	methyl radical, [CH3] + [CH2]c1cccnc1C(F)(F)F	3.402
C-H	C[CH]c1cccnc1C(F)(F)F + hydrogen atom, [H]	3.820
C-H	[CH2]Cc1cccnc1C(F)(F)F + hydrogen atom, [H]	4.438
C-C	CCc1[c]nccc1 + F[C](F)F	4.444
C-C	ethyl radical, [CH2]C + FC(F)(F)c1[c]cccn1	4.458
C-H	CCc1cc[c]nc1C(F)(F)F + hydrogen atom, [H]	4.693
C-H	CCc1[c]ccnc1C(F)(F)F + hydrogen atom, [H]	4.878
C-H	CCc1c[c]cnc1C(F)(F)F + hydrogen atom, [H]	4.920
C-F	CCc1cccnc1[C](F)F + fluorine atom, [F]	5.185